Geometry (computed, gas phase, Å, at the energy minimum)

18
C5H6BF3O3
F 1.718 -2.099 3.263
O -2.268 1.869 -0.669
C 2.433 -1.588 2.260
C -0.771 0.188 -1.876
H -0.560 -0.264 -2.841
H 0.759 -0.996 -1.062
H -0.817 0.946 0.785
O 1.662 -1.222 1.219
F 3.123 -0.562 2.760
H 0.646 0.068 2.518
H -2.318 1.134 -3.741
C 0.702 -0.258 1.492
O -2.610 1.595 -2.955
F 3.281 -2.502 1.836
B -1.913 1.247 -1.829
C 0.002 -0.248 -0.860
C -0.084 0.202 0.517
H -2.985 2.490 -0.817
SMILES: OB(O)/C=C\C=C/OC(F)(F)F

18
C5H6BF3O3
H -0.088 -0.161 -1.029
F -3.931 -0.988 1.070
C -1.494 0.149 0.492
F -4.023 1.145 0.883
H 2.484 -0.540 -2.725
H 0.631 0.402 1.946
O 4.123 -0.242 -1.063
C -0.253 0.040 0.019
H -1.739 0.348 1.526
F -4.686 -0.103 -0.744
C 0.880 0.195 0.909
C 2.181 0.107 0.562
O -2.568 0.020 -0.370
H 4.641 -0.090 -0.273
H 2.887 0.255 1.374
O 1.967 -0.378 -1.933
C -3.784 0.019 0.207
B 2.772 -0.179 -0.850
SMILES: OB(O)/C=C\C=C\OC(F)(F)F

17
C4H9BO2Si
H 1.267 0.115 0.973
H 2.348 -1.830 0.124
O -1.510 3.192 1.599
C 0.799 -0.449 0.177
H 1.668 -3.754 -1.895
Si 0.729 -2.638 -1.676
C -1.137 1.136 0.134
H 0.579 -1.890 -2.941
C -0.477 0.046 -0.313
H -0.594 -3.194 -1.323
H 0.534 2.663 2.628
O 0.436 1.970 1.971
H -2.307 3.254 1.075
H -2.081 1.339 -0.365
H -0.929 -0.528 -1.117
B -0.720 2.123 1.266
C 1.395 -1.553 -0.317
SMILES: OB(O)/C=C\C=C/[SiH3]

17
C4H9BO2Si
H -0.179 -2.950 0.683
O -2.258 -2.141 2.314
H 0.269 3.278 -0.834
O -1.829 0.008 1.529
C 1.336 0.820 -1.279
H 2.647 3.234 -1.228
H -2.564 0.177 2.123
H -1.994 -3.059 2.268
Si 1.349 2.642 -1.612
C 0.472 -1.202 -0.191
H 1.144 2.911 -3.050
B -1.511 -1.317 1.515
H -0.284 0.820 0.079
C 0.461 0.232 -0.441
H 1.233 -1.752 -0.737
C -0.354 -1.878 0.634
H 2.062 0.177 -1.773
SMILES: OB(O)/C=C\C=C\[SiH3]

24
C10H10BClO2
H 3.273 0.162 4.965
C -1.662 -0.143 -1.778
H 1.570 0.285 -0.654
Cl -2.566 -0.010 -5.659
C 0.373 0.275 -2.979
B 1.450 -0.081 4.371
H 0.111 -0.443 5.749
H 1.958 0.190 1.711
H -2.200 -0.301 -0.854
C 0.477 -0.131 3.161
H 0.193 0.402 -5.122
C -1.688 0.027 -4.169
O 2.772 0.163 4.148
H 1.440 0.449 -2.987
C 0.901 0.021 1.891
H -3.431 -0.345 -2.980
C 0.041 -0.029 0.730
C -0.279 0.080 -1.758
C -2.366 -0.172 -2.970
H -1.015 -0.195 0.912
O 1.048 -0.273 5.666
C -0.319 0.250 -4.184
C 0.505 0.119 -0.525
H -0.587 -0.301 3.314
SMILES: OB(O)/C=C/C=C/c1ccc(Cl)cc1

24
C10H10BClO2
H -2.995 0.180 -2.158
C -1.396 0.178 -0.820
H 1.507 1.244 -2.336
C 0.917 0.779 -1.554
Cl 4.067 -0.739 3.307
C 1.668 0.379 -0.356
O -5.057 -0.686 -0.365
H -0.792 0.976 -2.729
H 0.616 -1.461 -0.000
H 2.968 2.084 -0.463
H 4.272 1.480 1.551
C 2.126 -1.145 1.475
H -5.280 -0.491 -1.275
C -2.694 -0.013 -1.130
C -0.407 0.654 -1.768
C 3.151 -0.312 1.902
B -3.732 -0.496 -0.079
C 2.727 1.181 0.082
C 3.463 0.851 1.210
H -4.041 -1.036 1.751
C 1.393 -0.797 0.349
H -1.078 -0.003 0.199
O -3.316 -0.750 1.193
H 1.913 -2.056 2.013
SMILES: OB(O)/C=C/C=C\c1ccc(Cl)cc1